Calculated enthalpies of isomers (gas phase, 298.15 K)

**C9H11NO2 (±2 kJ/mol)**

| isomer | enthalpy above the lowest of these (kJ/mol) |
| --- | --- |
| CCc1cnccc1C(=O)OC | 56.0 |
| CCc1cncc(OC(C)=O)c1 | 51.2 |
| CCc1cncc(C(=O)OC)c1 | 46.4 |
| CCc1ccncc1OC(C)=O | 45.1 |
| CC(C)c1ccncc1C(=O)O | 9.3 |
| CC(C)c1cncc(C(=O)O)c1 | 0.0 |

**C7H14O (±0.8 kJ/mol)**

| isomer | enthalpy above the lowest of these (kJ/mol) |
| --- | --- |
| CO/C=C\CC(C)C | 5.1 |
| CO/C=C/CC(C)C | 0.0 |